**Geometry of C=C[C@@H]1C[C@H](c2ccccc2)OC1=O, C12H12O2 (computed, gas phase, Å, at the energy minimum)**

Rotational constants (GHz): 1.497, 0.380, 0.355

26
C=C[C@@H]1C[C@H](c2ccccc2)OC1=O C12H12O2
C 1.604 3.208 -1.544
C 2.102 2.028 -1.906
C 1.345 0.738 -1.861
C 0.062 0.686 -1.049
C -0.032 -0.799 -0.692
C -0.779 -1.080 0.576
C -2.131 -1.407 0.518
C -2.861 -1.594 1.688
C -2.237 -1.464 2.923
C -0.884 -1.147 2.984
C -0.156 -0.953 1.816
O 1.339 -1.228 -0.570
C 2.164 -0.387 -1.241
O 3.344 -0.561 -1.308
H 2.206 4.102 -1.602
H 0.590 3.316 -1.184
H 3.122 1.950 -2.261
H 1.147 0.407 -2.888
H 0.174 1.267 -0.133
H -0.822 1.034 -1.578
H -0.480 -1.362 -1.515
H -2.614 -1.520 -0.444
H -3.910 -1.848 1.633
H -2.801 -1.615 3.833
H -0.393 -1.054 3.943
H 0.899 -0.721 1.863